# Computed heats of reaction (gas phase, 298.15 K, ±0.8 kcal/mol)

reaction,heat of reaction (kcal/mol),ΔG (kcal/mol)
C1CCCSCCC1 + hydrogen peroxide (OO) ⇌ O=S1CCCCCCC1 + water (O),-52.1,-50.6
C1CCCSCCC1 + chlorine (ClCl) ⇌ ClC1CCCCSCC1 + hydrogen chloride (Cl),-32.2,-31.6
C1CCNC23NCCCOC2CC3CC1 + chlorine (ClCl) ⇌ ClC1CNC23NCCCCCC2CC3OC1 + hydrogen chloride (Cl),-25.5,-24.6
C1CCNC23NCCCOC2CC3CC1 + hydrogen ([H][H]) ⇌ C1CCNC2NCCCOCCC2CC1,-16.2,-8.5
C1CCNC2CCCC2CC1 + chlorine (ClCl) ⇌ ClC1CCCCC2CCCC2N1 + hydrogen chloride (Cl),-38.4,-37.9
C1CCNC2CCCC2CC1 + chlorine (ClCl) ⇌ ClC1CCNC2CCCC2CC1 + hydrogen chloride (Cl),-31.5,-31.4
C1CCNC2CCCCC3CSCCC32CC1 + chlorine (ClCl) ⇌ ClC1CCCCC23CCSCC2CCCCC3N1 + hydrogen chloride (Cl),-35.6,-34.7
C1CCNC2CCCCC3CSCCC32CC1 + hydrogen peroxide (OO) ⇌ O=S1CCC23CCCCCNC2CCCCC3C1 + water (O),-50.3,-48.6